## Computed enthalpies of isomers (gas phase, 298.15 K)

### C13H9N (±0.6 kcal/mol)

| isomer | relative enthalpy (kcal/mol) |
| --- | --- |
| C#CCC1=C[C@H]1c1ccc(C#N)cc1 | 61.1 |
| C#CC=C=CCc1ccc(C#N)cc1 | 44.0 |
| C#CCC=C=Cc1ccc(C#N)cc1 | 42.5 |
| C#Cc1ccc2ccc(C=C)cc2n1 | 8.6 |
| C#Cc1ccc(-c2ccncc2)cc1 | 0.7 |
| C#Cc1ccnc(-c2ccccc2)c1 | 0.0 |

### C11H14O2S (±0.2 kcal/mol)

| isomer | relative enthalpy (kcal/mol) |
| --- | --- |
| C=C(CCO)CO/C=C/c1cccs1 | 1.7 |
| C=C(CCO)CO/C=C\c1cccs1 | 0.0 |